One bond to hydrogen stretched or pressed, calculated positions (Å) and forces (kcal/mol/Å, ±0.2). Atoms in the order of the SMILES, hydrogens last

molecule,bond,relaxed length (Å),length (Å),"force on H, away from its neighbour (kcal/mol/Å)",energy above the relaxed shape (kcal/mol)
C=C(O)/C=C\P(C)C,C1–H9,1.077,1.400,-113.1,24.5

C=C(O)/C=C\P(C)C

atom,x (Å),y (Å),z (Å),Fx (kcal/mol/Å),Fy (kcal/mol/Å),Fz (kcal/mol/Å)
C1,1.401,2.705,1.960,41.3,64.8,-61.6
C2,0.810,1.602,1.469,3.1,4.5,-8.3
O3,0.249,0.718,2.330,0.9,1.9,2.3
C4,0.784,1.381,0.024,-0.4,-0.9,-2.3
C5,0.256,0.367,-0.687,-0.4,-0.5,1.3
P6,-0.612,-1.083,-0.033,0.3,0.4,-0.2
C7,-2.128,-1.028,-1.059,0.1,-0.2,0.3
C8,0.307,-2.410,-0.898,-0.3,-0.6,0.3
H9,1.987,3.631,1.089,-47.4,-74.8,70.4
H10,1.432,2.884,3.023,3.0,5.3,-1.4
H11,-0.139,-0.030,1.847,-0.2,-0.4,-0.8
H12,1.273,2.177,-0.526,-0.2,-0.4,0.8
H13,0.361,0.420,-1.768,0.1,0.2,-0.4
H14,-2.692,-1.948,-0.915,-0.1,-0.1,0.0
H15,-2.748,-0.191,-0.745,-0.2,0.3,0.0
H16,-1.888,-0.919,-2.118,0.1,0.0,-0.2
H17,-0.209,-3.359,-0.749,0.2,0.3,-0.1
H18,1.307,-2.494,-0.477,0.2,0.0,0.0
H19,0.383,-2.210,-1.967,0.0,0.1,0.0